Computed positions (Å) and forces (eV/Å, ±0.009), distorted molecules. Atoms in the order of the SMILES, hydrogens last

CCCN(C)/C=C\c1ccc(N)cc1

Energy above the relaxed shape: 3.197 eV

atom x y z Fx Fy Fz
C1 -2.882 0.951 -1.135 3.483 -4.459 -3.373
C2 -1.443 1.550 -1.463 0.106 -5.064 8.120
C3 -0.395 0.431 -1.708 -2.216 -1.220 2.669
N4 0.950 0.896 -1.723 -2.632 3.939 -3.120
C5 1.068 1.754 -3.018 6.427 -1.416 5.351
C6 1.886 -0.021 -1.569 1.598 -1.616 0.893
C7 2.018 -0.847 -0.533 2.128 -3.167 1.551
C8 1.236 -1.028 0.724 0.226 1.905 -0.810
C9 0.536 0.059 1.278 1.771 2.410 -3.331
C10 -0.114 0.037 2.419 -1.374 -2.245 3.599
C11 -0.118 -1.211 3.167 0.360 1.746 -1.420
N12 -0.836 -1.273 4.320 1.324 -7.622 -0.313
C13 0.590 -2.294 2.645 -1.259 0.197 1.683
C14 1.257 -2.165 1.482 -0.026 1.150 -1.412
H15 -3.549 1.647 -0.904 -2.819 3.008 0.654
H16 -2.857 0.214 -0.320 0.337 0.335 -0.146
H17 -3.226 0.302 -2.080 0.405 1.554 1.887
H18 -1.486 2.255 -2.116 -0.150 4.216 -4.215
H19 -1.093 1.970 -0.428 -0.594 -0.067 -1.863
H20 -0.738 -0.022 -2.604 0.302 -0.858 -1.426
H21 -0.469 -0.431 -0.891 -0.202 2.057 -1.587
H22 2.138 2.210 -2.936 -1.778 -0.643 -0.328
H23 1.054 1.189 -3.838 -0.541 -2.286 -3.306
H24 0.442 2.505 -2.956 -3.290 3.419 0.047
H25 2.607 -0.084 -2.328 1.117 -0.042 -0.907
H26 2.947 -1.582 -0.575 -2.035 1.557 -0.151
H27 0.631 1.063 0.782 -0.211 -1.185 0.172
H28 -0.642 0.891 2.827 0.101 -0.007 -0.061
H29 -1.005 -0.541 4.834 -0.948 5.077 2.821
H30 -0.513 -2.079 4.955 -0.911 1.771 -1.453
H31 0.577 -3.264 3.108 -0.050 -0.093 0.466
H32 1.758 -2.939 1.050 1.349 -2.350 -0.694

S[C@H]1C[C@@H]1Br

Energy above the relaxed shape: 1.990 eV

atom x y z Fx Fy Fz
S1 2.041 -0.205 -0.482 0.476 -1.289 1.765
C2 0.485 0.365 0.206 4.499 5.940 -1.172
C3 -0.759 0.534 -0.726 7.708 -11.133 -1.181
C4 -0.570 -0.439 0.413 -5.219 -3.602 -0.484
Br5 -1.827 -0.049 1.760 -0.306 -0.279 1.204
H6 2.517 -0.884 0.723 -0.764 1.114 -1.884
H7 0.659 1.360 0.708 -0.490 -1.606 0.175
H8 -0.582 0.051 -1.721 -0.151 0.211 0.970
H9 -1.217 1.300 -0.870 -5.542 9.054 -0.067
H10 -0.496 -1.533 0.113 -0.210 1.591 0.675